## Effects of one substituent, calculated (isolated molecules, 298.15 K, ±2 kJ/mol)

### Bond dissociation enthalpy

substituent: molecule; product; bond dissociation enthalpy (kJ/mol)
- methyl: CC(=O)Nc1ccc(C)s1; CC(=O)Nc1c[c]c(C)s1 + [H]; 482
- hydroxymethyl: CC(=O)Nc1ccc(CO)s1; CC(=O)Nc1c[c]c(CO)s1 + [H]; 482
- H: CC(=O)Nc1cccs1; CC(=O)Nc1c[c]cs1 + [H]; 482
- amino: CC(=O)Nc1ccc(N)s1; CC(=O)Nc1c[c]c(N)s1 + [H]; 485
- bromo: CC(=O)Nc1ccc(Br)s1; CC(=O)Nc1c[c]c(Br)s1 + [H]; 488

substituent: molecule; product; bond dissociation enthalpy (kJ/mol)
- amino: Nc1ccc(CO)[nH]1; NC1=CC=C(CO)[N]1 + [H]; 319
- acetoxy: CC(=O)Oc1ccc(CO)[nH]1; CC(=O)OC1=CC=C(CO)[N]1 + [H]; 357
- chloro: OCc1ccc(Cl)[nH]1; OCC1=CC=C(Cl)[N]1 + [H]; 363
- isopropyl: CC(C)c1ccc(CO)[nH]1; CC(C)C1=CC=C(CO)[N]1 + [H]; 379
- formyl: O=Cc1ccc(CO)[nH]1; O=CC1=CC=C(CO)[N]1 + [H]; 398

### Deprotonation enthalpy

substituent: molecule; product; deprotonation enthalpy (kJ/mol)
- nitro: O=[N+]([O-])C1CCCC1; O=[N+]([O-])[C-]1CCCC1; 1487
- formyl: O=CC1CCCC1; O=C[C-]1CCCC1; 1529
- acetyl: CC(=O)C1CCCC1; CC(=O)[C-]1CCCC1; 1541
- carboxy: O=C(O)C1CCCC1; O=C(O)[C-]1CCCC1; 1545
- carbamoyl: NC(=O)C1CCCC1; NC(=O)[C-]1CCCC1; 1569